Bonds broken and formed (calculated, gas phase, 298.15 K, bond dissociation enthalpies in kJ/mol, ±2 kJ/mol)

C=CN1CCOCC1 + CCl → CN1CCOCC1 + C=CCl; broken N-C in C=CN1CCOCC1 403, C-Cl in CCl 350; formed N-C in CN1CCOCC1 336, C-Cl in C=CCl 396; ΔH 753 - 732 = 21 kJ/mol